Geometry and vibrations (calculated, isolated molecules, Å, at the energy minimum):

C=C(Br)CO/C=C\Oc1ccccc1, C11H11BrO2

25
C=C(Br)CO/C=C\Oc1ccccc1 C11H11BrO2
C 1.904 0.409 1.574
C 0.771 0.205 2.230
Br 0.258 -1.532 2.781
C -0.233 1.245 2.631
O 0.037 2.511 2.053
C -0.262 2.699 0.743
C -0.754 1.868 -0.179
O -1.152 0.575 0.059
C -0.719 -0.379 -0.829
C -1.408 -1.588 -0.806
C -1.014 -2.612 -1.654
C 0.060 -2.435 -2.524
C 0.740 -1.226 -2.532
C 0.360 -0.189 -1.682
H 2.569 -0.402 1.324
H 2.165 1.415 1.276
H -0.180 1.402 3.708
H -1.235 0.907 2.376
H -0.059 3.716 0.443
H -0.914 2.240 -1.182
H -2.236 -1.706 -0.123
H -1.548 -3.551 -1.636
H 0.364 -3.235 -3.183
H 1.581 -1.081 -3.196
H 0.907 0.743 -1.671

Harmonic vibrations (cm^-1): 23, 31, 48, 63, 105, 181, 193, 228, 286, 296, 342, 377, 414, 420, 438, 497, 516, 606, 622, 687, 699, 702, 762, 768, 789, 837, 872, 902, 905, 911, 930, 948, 979, 998, 1017, 1042, 1053, 1067, 1099, 1144, 1170, 1184, 1193, 1261, 1307, 1327, 1344, 1355, 1400, 1420, 1428, 1492, 1495, 1530, 1640, 1650, 1691, 1733, 3071, 3124, 3163, 3182, 3185, 3193, 3205, 3210, 3215, 3222, 3264
Zero-point energy: 122.2 kcal/mol
Entropy at 298.15 K (vibrations below 60 cm^-1 counted as 60): 486.1 J/(mol K)
Rotational constants (GHz): 0.655, 0.437, 0.308

C=C(Br)CO/C=C/[Si](C)(C)C, C8H15BrOSi

26
C=C(Br)CO/C=C/[Si](C)(C)C C8H15BrOSi
C -4.148 -1.219 2.229
C -3.921 -0.282 1.319
Br -5.317 0.830 0.685
C -2.615 0.045 0.672
O -1.625 -0.817 1.190
C -0.372 -0.646 0.696
C 0.046 0.236 -0.221
Si 1.816 0.311 -0.774
C 2.812 -0.988 0.126
C 1.900 0.007 -2.616
C 2.510 2.007 -0.407
H -5.133 -1.379 2.639
H -3.325 -1.832 2.563
H -2.355 1.089 0.870
H -2.699 -0.078 -0.412
H 0.293 -1.359 1.165
H -0.672 0.924 -0.653
H 3.852 -0.953 -0.201
H 2.437 -1.993 -0.073
H 2.801 -0.829 1.205
H 1.302 0.739 -3.161
H 2.926 0.080 -2.979
H 1.522 -0.984 -2.866
H 2.507 2.209 0.665
H 3.537 2.095 -0.765
H 1.921 2.785 -0.895

Harmonic vibrations (cm^-1): 24, 39, 56, 86, 119, 121, 155, 172, 178, 182, 193, 201, 266, 266, 270, 327, 346, 358, 415, 526, 634, 676, 700, 701, 701, 708, 753, 758, 816, 821, 862, 865, 901, 918, 968, 984, 1013, 1052, 1155, 1194, 1261, 1267, 1287, 1287, 1295, 1379, 1408, 1432, 1458, 1460, 1462, 1470, 1472, 1479, 1503, 1642, 1694, 3014, 3026, 3026, 3028, 3054, 3107, 3108, 3110, 3112, 3114, 3114, 3151, 3170, 3193, 3271
Zero-point energy: 132.0 kcal/mol
Entropy at 298.15 K (vibrations below 60 cm^-1 counted as 60): 530.3 J/(mol K)
Rotational constants (GHz): 1.566, 0.195, 0.184

C=C(Br)CO/C=C\c1ccc(C#N)cc1, C12H10BrNO

25
C=C(Br)CO/C=C\c1ccc(C#N)cc1 C12H10BrNO
C 0.012 -3.181 1.207
C -1.186 -3.469 0.717
Br -1.980 -5.168 0.976
C -2.070 -2.550 -0.073
O -1.457 -1.295 -0.303
C -0.569 -1.280 -1.330
C 0.292 -0.279 -1.556
C 0.517 0.937 -0.781
C -0.239 1.299 0.344
C 0.042 2.465 1.038
C 1.083 3.297 0.624
C 1.371 4.502 1.344
N 1.607 5.476 1.926
C 1.841 2.954 -0.497
C 1.554 1.789 -1.186
H 0.430 -2.198 1.042
H 0.581 -3.905 1.769
H -2.342 -3.023 -1.021
H -2.987 -2.353 0.479
H -0.604 -2.141 -1.987
H 0.912 -0.407 -2.433
H -1.049 0.667 0.671
H -0.544 2.737 1.904
H 2.645 3.600 -0.820
H 2.143 1.526 -2.054

Harmonic vibrations (cm^-1): 12, 30, 40, 66, 97, 114, 145, 214, 222, 285, 302, 342, 375, 390, 399, 409, 461, 523, 549, 575, 648, 670, 694, 704, 735, 772, 786, 832, 853, 865, 920, 936, 938, 978, 994, 996, 1040, 1070, 1123, 1136, 1172, 1200, 1225, 1232, 1266, 1316, 1332, 1350, 1399, 1427, 1438, 1455, 1498, 1546, 1598, 1656, 1688, 1705, 2278, 3034, 3110, 3160, 3162, 3184, 3192, 3204, 3210, 3244, 3264
Zero-point energy: 118.3 kcal/mol
Entropy at 298.15 K (vibrations below 60 cm^-1 counted as 60): 509.9 J/(mol K)
Rotational constants (GHz): 1.452, 0.132, 0.126